Bond strengths, calculated (gas phase, 298.15 K, some bonds left out, from a machine-learned potential, ±0.5 kcal/mol)

NCCSC[N+](=O)[O-]:

bond: radicals formed, bond dissociation enthalpy (kcal/mol)
- C-N: [CH2]SCCN + O=[N+][O-], 53.0
- C-S: NCC[S] + [CH2][N+](=O)[O-], 73.0
- C-S: [CH2]CN + O=[N+]([O-])C[S], 77.9
- C-C: [CH2]N + [CH2]SC[N+](=O)[O-], 78.5
- C-N: amino radical ([NH2]) + [CH2]CSC[N+](=O)[O-], 85.7
- C-H: NCCS[CH][N+](=O)[O-] + hydrogen atom ([H]), 89.3
- C-H: N[CH]CSC[N+](=O)[O-] + hydrogen atom ([H]), 89.7
- C-H: NC[CH]SC[N+](=O)[O-] + hydrogen atom ([H]), 95.8
- N-H: [NH]CCSC[N+](=O)[O-] + hydrogen atom ([H]), 100.9

O=[N+]([O-])c1ccc2c(-c3ccccc3)c[nH]c2c1:

- C-N: O=[N+][O-] + [c]1ccc2c(-c3ccccc3)c[nH]c2c1, 75.4
- N-H: O=[N+]([O-])c1ccc2c(c1)[N]C=C2c1ccccc1 + hydrogen atom ([H]), 89.6
- C-H: O=[N+]([O-])c1ccc2c(-c3[c]cccc3)c[nH]c2c1 + hydrogen atom ([H]), 112.2
- C-H: O=[N+]([O-])c1ccc2c(-c3c[c]ccc3)c[nH]c2c1 + hydrogen atom ([H]), 112.6
- C-H: O=[N+]([O-])c1ccc2c(-c3cc[c]cc3)c[nH]c2c1 + hydrogen atom ([H]), 113.1
- C-H: O=[N+]([O-])c1c[c]c2c(-c3ccccc3)c[nH]c2c1 + hydrogen atom ([H]), 113.4
- C-H: O=[N+]([O-])c1[c]cc2c(-c3ccccc3)c[nH]c2c1 + hydrogen atom ([H]), 115.6
- C-H: O=[N+]([O-])c1[c]c2[nH]cc(-c3ccccc3)c2cc1 + hydrogen atom ([H]), 116.3
- C-H: O=[N+]([O-])c1ccc2c(-c3ccccc3)[c][nH]c2c1 + hydrogen atom ([H]), 119.6
- C-C: O=[N+]([O-])c1ccc2[c]c[nH]c2c1 + phenyl radical ([c]1ccccc1), 125.8

CO[SiH2]B(O)O:

- B-Si: CO[SiH2] + O[B]O, 88.9
- C-O: methyl radical ([CH3]) + [O][SiH2]B(O)O, 89.7
- Si-H: CO[SiH]B(O)O + hydrogen atom ([H]), 91.8
- C-H: [CH2]O[SiH2]B(O)O + hydrogen atom ([H]), 97.2
- O-Si: methoxy radical (C[O]) + OB(O)[SiH2], 109.8
- B-O: CO[SiH2][B]O + hydroxyl radical ([OH]), 148.6

O=Cc1nnc(Br)s1:

- C-Br: O=Cc1nn[c]s1 + bromine atom ([Br]), 79.8
- C-H: O=[C]c1nnc(Br)s1 + hydrogen atom ([H]), 93.3
- C-C: formyl radical ([CH]=O) + Brc1nn[c]s1, 97.7

CP(C)N1C=CC=CC1:

- N-P: C[P]C + C1=CC[N]C=C1, 55.3
- C-H: CP(C)N1[CH]C=CC=C1 + hydrogen atom ([H]), 68.9
- C-P: methyl radical ([CH3]) + C[P]N1C=CC=CC1, 70.4
- C-H: [CH2]P(C)N1C=CC=CC1 + hydrogen atom ([H]), 97.3
- C-H: CP(C)N1[C]=CC=CC1 + hydrogen atom ([H]), 107.9
- C-H: CP(C)N1C=C[C]=CC1 + hydrogen atom ([H]), 110.9
- C-H: CP(C)N1C=CC=[C]C1 + hydrogen atom ([H]), 111.3
- C-H: CP(C)N1C=[C]C=CC1 + hydrogen atom ([H]), 115.7

COC(=O)NC(=O)NCC#N:

- C-H: COC(=O)NC(=O)N[CH]C#N + hydrogen atom ([H]), 84.9
- C-N: COC(=O)NC([NH])=O + [CH2]C#N, 88.6
- C-O: methyl radical ([CH3]) + N#CCNC(=O)NC([O])=O, 92.4
- C-H: [CH2]OC(=O)NC(=O)NCC#N + hydrogen atom ([H]), 100.4
- C-N: COC(=O)N[C]=O + N#CC[NH], 102.1
- C-O: methoxy radical (C[O]) + N#CCNC(=O)N[C]=O, 102.6
- C-N: COC([NH])=O + N#CCN[C]=O, 106.4
- C-N: CO[C]=O + N#CCNC([NH])=O, 108.2
- C-C: [CH2]NC(=O)NC(=O)OC + [C]#N, 110.1
- N-H: COC(=O)NC(=O)[N]CC#N + hydrogen atom ([H]), 112.4
- N-H: COC(=O)[N]C(=O)NCC#N + hydrogen atom ([H]), 117.6

COc1ccc(COS(=O)(=O)O)cc1:

- C-O: methyl radical ([CH3]) + [O]c1ccc(COS(=O)(=O)O)cc1, 67.6
- C-O: [CH2]c1ccc(OC)cc1 + [O]S(=O)(=O)O, 79.0
- O-S: COc1ccc(C[O])cc1 + O=[S](=O)O, 86.4
- C-H: COc1ccc([CH]OS(=O)(=O)O)cc1 + hydrogen atom ([H]), 89.8
- O-S: COc1ccc(CO[S](=O)=O)cc1 + hydroxyl radical ([OH]), 93.3
- C-H: [CH2]Oc1ccc(COS(=O)(=O)O)cc1 + hydrogen atom ([H]), 98.3
- C-O: methoxy radical (C[O]) + O=S(=O)(O)OCc1cc[c]cc1, 103.0
- C-C: COc1cc[c]cc1 + [CH2]OS(=O)(=O)O, 106.9
- O-H: COc1ccc(COS([O])(=O)=O)cc1 + hydrogen atom ([H]), 110.1
- C-H: COc1[c]cc(COS(=O)(=O)O)cc1 + hydrogen atom ([H]), 113.9
- C-H: COc1c[c]c(COS(=O)(=O)O)cc1 + hydrogen atom ([H]), 113.9